Electron affinities of radicals, computed (isolated molecules, 298.15 K, machine-learned potential, ±2 kJ/mol)

radical: anion; electron affinity (kJ/mol)
C#CC1CCCC([NH])N1: C#CC1CCCC([NH-])N1; 124.5
C#CC1CCCC(C=C)[N]1: C#CC1CCCC(C=C)[N-]1; 126.8
C#CC1CCCC(N)[N]1: C#CC1CCCC(N)[N-]1; 128.1
C#CC1CCCC(Cc2ccccc2)[N]1: C#CC1CCCC(Cc2ccccc2)[N-]1; 133.8
C#CC1CCCC(NC(C)=O)[N]1: C#CC1CCCC(NC(C)=O)[N-]1; 156.9
C#CC1CCCC(NC([CH2])=O)N1: C#CC1CCCC(NC([CH2-])=O)N1; 164.7
C#CC1CCCC(C(=O)O)[N]1: C#CC1CCCC(C(=O)O)[N-]1; 214.4
C#CC1CCCC([N]C(C)=O)N1: C#CC1CCCC([N-]C(C)=O)N1; 283.4
[C]#CC1CCCC(Cc2ccccc2)N1: [C-]#CC1CCCC(Cc2ccccc2)N1; 297.6
[C]#CC1CCCC(F)N1: [C-]#CC1CCCC(F)N1; 303.3
[C]#CC1CCCC(C=C)N1: [C-]#CC1CCCC(C=C)N1; 305.7
[C]#CC1CCCC(N)N1: [C-]#CC1CCCC(N)N1; 306.9
[C]#CC1CCCC(NC(C)=O)N1: [C-]#CC1CCCC(NC(C)=O)N1; 327.2
[C]#CC1CCCC(C(=O)O)N1: [C-]#CC1CCCC(C(=O)O)N1; 333.6